Bond lengths and angles, calculated (isolated molecules, atoms numbered as in the SMILES, hydrogens last)

CCc1nc(S)cc(C2CC2)n1:

bond	length (Å)
C1-C2	1.528
C2-C3	1.498
C3:N4	1.338
N4:C5	1.333
C5-S6	1.756
C5:C7	1.389
C7:C8	1.391
C8-C9	1.476
C9-C10	1.510
C10-C11	1.493
C8:N12	1.341
N12:C3	1.335
C11-C9	1.511

angle	value (degrees)
C1-C2-C3	110.4
C2-C3-N4	116.7
C2-C3-N12	117.1
N4-C3-N12	126.2
C3-N4-C5	116.0
N4-C5-S6	118.0
N4-C5-C7	122.7
S6-C5-C7	119.3
C5-C7-C8	116.8
C7-C8-C9	122.7
C7-C8-N12	121.2
C9-C8-N12	116.0
C8-C9-C10	120.1
C8-C9-C11	120.0

CCc1nc(SC)cc([N+](=O)[O-])n1:

bond	length (Å)
C1-C2	1.529
C2-C3	1.496
C3:N4	1.342
N4:C5	1.330
C5-S6	1.742
S6-C7	1.797
C5:C8	1.404
C8:C9	1.370
C9-N10	1.493
N10=O11	1.213
N10-O12	1.224
C9:N13	1.319
N13:C3	1.333

angle	value (degrees)
C1-C2-C3	110.4
C2-C3-N4	117.1
C2-C3-N13	117.4
N4-C3-N13	125.5
C3-N4-C5	117.3
N4-C5-S6	119.9
N4-C5-C8	122.0
S6-C5-C8	118.0
C5-S6-C7	101.0
C5-C8-C9	114.2
C8-C9-N10	118.4
C8-C9-N13	125.9
N10-C9-N13	115.7
C9-N10-O11	117.9

CN(C)c1cc(C=O)nc(C(F)(F)F)n1:

bond	length (Å)
C1-N2	1.452
N2-C3	1.449
N2-C4	1.346
C4:C5	1.416
C5:C6	1.373
C6-C7	1.494
C7=O8	1.207
C6:N9	1.347
N9:C10	1.321
C10-C11	1.522
C11-F12	1.324
C11-F13	1.335
C11-F14	1.337
C10:N15	1.324
N15:C4	1.344

angle	value (degrees)
C1-N2-C3	117.5
C1-N2-C4	121.9
C3-N2-C4	120.2
N2-C4-C5	121.9
N2-C4-N15	118.5
C5-C4-N15	119.6
C4-C5-C6	116.8
C5-C6-C7	120.6
C5-C6-N9	124.1
C7-C6-N9	115.3
C6-C7-O8	123.1
C6-N9-C10	113.5
N9-C10-C11	117.2
N9-C10-N15	129.1

CN(C)c1cc(CO)nc(N(C)C)n1:

bond	length (Å)
C1-N2	1.450
N2-C3	1.447
N2-C4	1.361
C4:C5	1.407
C5:C6	1.380
C6-C7	1.511
C7-O8	1.403
C6:N9	1.333
N9:C10	1.345
C10-N11	1.362
N11-C12	1.448
N11-C13	1.449
C10:N14	1.337
N14:C4	1.339

angle	value (degrees)
C1-N2-C3	117.6
C1-N2-C4	119.3
C3-N2-C4	119.3
N2-C4-C5	121.9
N2-C4-N14	116.8
C5-C4-N14	121.3
C4-C5-C6	116.3
C5-C6-C7	121.4
C5-C6-N9	123.5
C7-C6-N9	115.1
C6-C7-O8	112.1
C6-N9-C10	115.7
N9-C10-N11	116.9
N9-C10-N14	126.1